Geometry and vibrations of F[C@@H](C[SiH3])OC(F)(F)F, C3H6F4OSi (computed, isolated molecules, Å, at the energy minimum)

15
F[C@@H](C[SiH3])OC(F)(F)F
H -2.3017 0.9423 0.5965
F 0.5384 -1.8901 1.5747
F 1.5433 -0.4408 -1.6353
H -0.4814 1.1271 -1.7093
C 0.7866 -0.0972 -0.5462
H 1.4546 -0.0798 0.3145
H -0.3633 1.4952 1.9118
O -0.2017 -1.0913 -0.3650
C 0.0881 1.2090 -0.7823
F 1.1909 -2.8304 -0.2359
Si -1.0531 1.7200 0.6259
C 0.1713 -2.1908 0.3248
H -1.3571 3.1548 0.4790
F -0.8654 -3.0020 0.3789
H 0.8505 1.9740 -0.9320

Harmonic vibrations (cm^-1): 19, 58, 88, 130, 158, 193, 323, 369, 437, 440, 534, 539, 614, 624, 667, 701, 778, 825, 920, 946, 963, 971, 1023, 1061, 1150, 1206, 1224, 1233, 1288, 1317, 1396, 1441, 1461, 2254, 2267, 2282, 3060, 3095, 3119
Zero-point energy: 246.3 kJ/mol
Entropy at 298.15 K (vibrations below 60 cm^-1 counted as 60): 415.9 J/(mol K)
Rotational constants (GHz): 1.996, 0.901, 0.712